Isomers (computed, gas phase, 298.15 K)

C9H9FS2 (±0.2 kcal/mol):

isomer	relative enthalpy (kcal/mol)
C=C[C@H](F)S/C=C/c1cccs1	0.0
C=C[C@H](F)S/C=C\c1cccs1	0.3

C17H23BO3S (±0.3 kcal/mol):

isomer	relative enthalpy (kcal/mol)
CC[C@]12CC[C@@]1(/C=C/c1cccc(O)c1B(O)O)CCSC2	0.0
CC[C@]12CC[C@@]1(/C=C\c1cccc(O)c1B(O)O)CCSC2	9.6

C18H28O2S (±0.9 kcal/mol):

isomer	relative enthalpy (kcal/mol)
O=C(C[C@]12CCC[C@H]1CCO2)[C@@H]1CC[C@@H]2CCCS[C@@H]2C1	15.9
O=C(O[C@H]1CC[C@H]2CCC[C@@H]2C1)[C@H]1CC[C@H]2CSCC[C@@H]21	0.0
C#C[C@]1(SC)[C@H]2CCC[C@@H]2CC[C@H]1[C@@H](CCO)COC=C	91.4

C9H15NO (±0.2 kcal/mol):

isomer	relative enthalpy (kcal/mol)
C=C[C@H]1CC[C@H](N(C)C)C1=O	0.0
C=C[C@H]1CC[C@@H](N(C)C)C1=O	0.6

C6H9NO2 (±0.19 kcal/mol):

isomer	relative enthalpy (kcal/mol)
O=C(O)/C=N\CC1CC1	5.7
O=C(O)/C=N/CC1CC1	0.0

C9H6BrN3O2 (±0.7 kcal/mol):

isomer	relative enthalpy (kcal/mol)
O=C(Oc1ccc(Br)nc1)n1ccnc1	0.0
O=[N+]([O-])c1ccc(-c2cc(Br)[nH]n2)cc1	65.2